# Electron affinities of radicals (calculated, gas phase, 298.15 K, machine-learned potential, ±1.9 kJ/mol)

| radical | anion | electron affinity (kJ/mol) |
| --- | --- | --- |
| C1[N]C2COCC12 | C1[N-]C2COCC12 | 77 |
| C1NC2C[N]CC2CS1 | C1NC2C[N-]CC2CS1 | 95 |
| C1NC2C[N]C2CS1 | C1NC2C[N-]C2CS1 | 100 |
| C1[N]C2CCOC2N1 | C1[N-]C2CCOC2N1 | 103 |
| C1NC2C[N]CC2O1 | C1NC2C[N-]CC2O1 | 106 |
| C1[N]C2COCC2N1 | C1[N-]C2COCC2N1 | 108 |
| C1[N]C2CCSC2N1 | C1[N-]C2CCSC2N1 | 119 |
| C1[N]C2COCC2O1 | C1[N-]C2COCC2O1 | 123 |
| C1[N]C2CNCC2O1 | C1[N-]C2CNCC2O1 | 127 |
| C1[N]C2OCCC2N1 | C1[N-]C2OCCC2N1 | 128 |
| C1[N]C2COSC2N1 | C1[N-]C2COSC2N1 | 135 |
| C1[N]C2COC2O1 | C1[N-]C2COC2O1 | 139 |
| C1[N]C2CCSC2CO1 | C1[N-]C2CCSC2CO1 | 151 |